Conformers of NC(=O)[C@H]1CCC[C@H]2CCC[C@@H]2C1 (computed, gas phase, atoms numbered as in the SMILES, hydrogens last, ±0.004 eV)

| conformer | shape | ΔE (eV) |
| --- | --- | --- |
| 1 | H14-N1-C2-O3 -175°; N1-C2-C4-C5 137° | 0.000 |
| 2 | H14-N1-C2-O3 173°; N1-C2-C4-C5 98° | 0.005 |
| 3 | H14-N1-C2-O3 174°; N1-C2-C4-C5 84° | 0.011 |
| 4 | H14-N1-C2-O3 -6°; N1-C2-C4-C5 143° | 0.011 |
| 5 | H14-N1-C2-O3 -10°; N1-C2-C4-C5 156° | 0.012 |